## Proton affinities (calculated, isolated molecules, 298.15 K, from a machine-learned potential, ±2 kJ/mol)

### C=CCCOC(=O)Cc1ccccc1

ion formed: atom | proton affinity (kJ/mol)
C=CCCOC(=[OH+])Cc1ccccc1: O | 862
C=CCC[OH+]C(=O)Cc1ccccc1: O | 806

### C=CCOC(=O)CC(C)(C)C

C=CCOC(=[OH+])CC(C)(C)C: O | 855
C=CC[OH+]C(=O)CC(C)(C)C: O | 785

### C=CCOC(=O)CC(C)=O

C=CCOC(=[OH+])CC(C)=O: O | 886